Electron affinities of radicals, computed (isolated molecules, 298.15 K, ±1.9 kJ/mol)

radical,anion,electron affinity (kJ/mol)
C#Cc1[nH]ccc1[S],C#Cc1[nH]ccc1[S-],194.4
C#CC1=C(S)C=C[N]1,C#Cc1[n-]ccc1S,249.4
[C]#Cc1[nH]ccc1S,[C-]#Cc1[nH]ccc1S,273.7
[C]#CSc1nnno1,[C-]#CSc1nnno1,374.9